**Reaction energies (computed, gas phase, 298.15 K, machine-learned potential, ±0.8 kcal/mol)**

reaction: type | ΔH (kcal/mol)
CS(=O)(=O)C1CCCC(C(=O)O)O1 + ClCl → CS(=O)(=O)C1CCC(Cl)C(C(=O)O)O1 + Cl: chlorination of a saturated carbon | -27.6
CS(=O)(=O)C1CCCC(C(=O)O)O1 → CS(=O)(=O)C1CCCCO1 + O=C=O: loss of carbon dioxide | -6.9
CS(=O)(=O)C1CCCC(C(=O)O)O1 + ClCl → CS(=O)(=O)C1CC(Cl)CC(C(=O)O)O1 + Cl: chlorination of a saturated carbon | -28.7
CS(=O)(=O)C1CCCC(C(=O)O)O1 + CO → COC(=O)C1CCCC(S(C)(=O)=O)O1 + O: esterification with methanol | -5.3
CS(=O)(=O)C1CCCC(C(F)(F)F)O1 + ClCl → CS(=O)(=O)C1CCCC(Cl)(C(F)(F)F)O1 + Cl: chlorination of a saturated carbon | -30.0
CS(=O)(=O)C1CCCC(C(F)(F)F)O1 + ClCl → CS(=O)(=O)C1CCC(Cl)C(C(F)(F)F)O1 + Cl: chlorination of a saturated carbon | -28.1
CS(=O)(=O)C1CCCC(C(F)(F)F)O1 + C → CC1CCCC(S(C)(=O)=O)O1 + FC(F)F: exchange of groups with methane | 3.5
CS(=O)(=O)C1CCCC(C(N)=O)O1 + ClCl → NC(=O)C1CCCC(S(=O)(=O)CCl)O1 + Cl: chlorination of a saturated carbon | -20.9
CS(=O)(=O)C1CCCC(C(N)=O)O1 + C → CC1CCCC(S(C)(=O)=O)O1 + NC=O: exchange of groups with methane | 7.2
CS(=O)(=O)C1CCCC(C(N)=O)O1 + O → CS(=O)(=O)C1CCCC(C(=O)O)O1 + N: hydrolysis of the C(=O)-N bond | 4.5
CS(=O)(=O)C1CCCC(C(N)=O)O1 + ClCl → CS(=O)(=O)C1OC(C(N)=O)CCC1Cl + Cl: chlorination of a saturated carbon | -28.3
CS(=O)(=O)C1CCCC(CN)O1 + ClCl → NCC1CCCC(S(=O)(=O)CCl)O1 + Cl: chlorination of a saturated carbon | -22.7
CS(=O)(=O)C1CCCC(CN)O1 + ClCl → CS(=O)(=O)C1CCC(Cl)C(CN)O1 + Cl: chlorination of a saturated carbon | -30.1
CS(=O)(=O)C1CCCC(CN)O1 + C → CC1CCCC(S(C)(=O)=O)O1 + CN: exchange of groups with methane | 5.2